Calculated vibrations of NS(=O)(=O)[C@@H]1CCCCC[C@H]1C(=O)NCC(=O)Nc1ccccc1, C16H23N3O4S (isolated molecules, harmonic)

Vibrational wavenumbers, cm⁻¹: 16, 26, 34, 46, 54, 69, 80, 106, 122, 143, 164, 182, 201, 218, 232, 236, 261, 270, 282, 308, 317, 337, 357, 370, 401, 409, 416, 431, 434, 484, 506, 516, 524, 532, 562, 581, 623, 651, 671, 690, 706, 738, 752, 771, 772, 789, 811, 836, 855, 858, 871, 890, 898, 914, 925, 933, 973, 989, 990, 1003, 1007, 1016, 1035, 1046, 1052, 1057, 1081, 1096, 1108, 1118, 1139, 1156, 1174, 1179, 1186, 1197, 1200, 1223, 1253, 1254, 1272, 1280, 1288, 1304, 1306, 1330, 1344, 1348, 1358, 1375, 1380, 1389, 1395, 1399, 1408, 1412, 1424, 1475, 1479, 1489, 1491, 1495, 1505, 1511, 1535, 1553, 1592, 1598, 1652, 1655, 1709, 1760, 3016, 3025, 3034, 3038, 3048, 3048, 3068, 3070, 3076, 3079, 3086, 3087, 3100, 3160, 3167, 3188, 3198, 3212, 3250, 3486, 3497, 3615, 3639
Zero-point energy: 246.5 kcal/mol
Entropy at 298.15 K (vibrations below 60 cm^-1 counted as 60): 656.0 J/(mol K)
Rotational constants (GHz): 0.350, 0.159, 0.134